# Geometry (calculated, gas phase, Å, at the energy minimum)

## Fc1ncccc1Br, C5H3BrFN

Rotational constants (GHz): 2.954, 1.002, 0.748

11
Fc1ncccc1Br
N 1.5831 -0.1272 0.3146
F 1.8921 1.6841 -0.9622
Br -0.9568 2.2951 -1.8070
H -1.2455 -1.7621 1.1108
C 1.0538 0.8010 -0.4364
C -0.3078 0.9177 -0.7131
C 0.7544 -1.0295 0.8564
H 1.2191 -1.7853 1.4734
C -0.6148 -1.0151 0.6539
C -1.1579 -0.0173 -0.1505
H -2.2196 0.0387 -0.3399

## C=C[C@@H](OC/C=C/CC(C)=O)C(C)C, C12H20O2

Rotational constants (GHz): 1.040, 0.356, 0.317

34
C=C[C@@H](OC/C=C/CC(C)=O)C(C)C
H -4.0664 -2.2448 2.3127
H 0.6297 0.1636 0.6575
H -1.4683 1.7781 1.1291
C 0.2039 1.9230 -0.9888
C 3.1060 -1.2017 -1.3185
H 0.4170 2.5323 -0.1054
C 1.9506 -1.1849 -0.3263
H -1.5028 0.7544 -1.7490
O -1.9588 -0.9278 1.8959
C -3.0162 -0.6328 1.3857
C 2.5854 0.9653 0.8206
C -3.1412 0.5327 0.4170
C 0.7569 -1.9696 -0.8558
H 3.9680 -0.6549 -0.9388
H 1.0372 -3.0026 -1.0621
H -0.0620 -1.9716 -0.1354
H 3.4127 -2.2274 -1.5232
H 0.3977 -1.5243 -1.7838
H 3.0569 2.4638 -0.5733
C -1.8565 1.2726 0.2514
C 1.5286 0.2438 0.0332
H 2.8011 -0.7420 -2.2577
H 0.2648 2.5615 -1.8695
C -1.1449 1.2881 -0.8740
H -4.7296 -1.7425 0.7361
C 3.2526 2.0379 0.4008
H -3.9409 1.1835 0.7830
H 2.7979 0.5459 1.7986
O 1.2092 0.9321 -1.1670
H 4.0067 2.5034 1.0185
H 2.2813 -1.6474 0.6089
H -5.0073 -0.7433 2.1513
H -3.4875 0.1342 -0.5402
C -4.2821 -1.3986 1.6684